**Computed bond strengths (gas phase, 298.15 K, ±0.5 kcal/mol)**

C=CCC#N

bond: radicals formed, bond dissociation enthalpy (kcal/mol)
- C-H: [CH]=CCC#N + hydrogen atom ([H]), 112.4
- C-H: C=[C]CC#N + hydrogen atom ([H]), 110.0
- C-C: allyl radical ([CH2]C=C) + [C]#N, 105.9
- C-C: vinyl radical ([CH]=C) + [CH2]C#N, 93.6
- C-H: C=C[CH]C#N + hydrogen atom ([H]), 81.7

CC(=O)c1cccnc1N

- C-H: CC(=O)c1c[c]cnc1N + hydrogen atom ([H]), 114.9
- C-H: CC(=O)c1[c]ccnc1N + hydrogen atom ([H]), 110.8
- C-N: CC(=O)c1[c]nccc1 + amino radical ([NH2]), 108.3
- C-H: CC(=O)c1cc[c]nc1N + hydrogen atom ([H]), 106.7
- C-C: acetyl radical (C[C]=O) + Nc1[c]cccn1, 102.0
- N-H: CC(=O)c1cccnc1[NH] + hydrogen atom ([H]), 101.1
- C-H: [CH2]C(=O)c1cccnc1N + hydrogen atom ([H]), 97.1
- C-C: methyl radical ([CH3]) + Nc1ncccc1[C]=O, 85.2

1-(4-cyanophenyl)naphthalene (N#Cc1ccc(-c2cccc3ccccc23)cc1)

- C-C: [C]#N + [c]1ccc(-c2cccc3ccccc23)cc1, 133.4
- C-C: N#Cc1cc[c]cc1 + [c]1cccc2ccccc12, 117.1
- C-H: N#Cc1[c]cc(-c2cccc3ccccc23)cc1 + hydrogen atom ([H]), 114.3
- C-H: N#Cc1c[c]c(-c2cccc3ccccc23)cc1 + hydrogen atom ([H]), 113.9
- C-H: N#Cc1ccc(-c2cc[c]c3ccccc23)cc1 + hydrogen atom ([H]), 113.3
- C-H: N#Cc1ccc(-c2[c]ccc3ccccc23)cc1 + hydrogen atom ([H]), 113.2
- C-H: N#Cc1ccc(-c2cccc3[c]cccc23)cc1 + hydrogen atom ([H]), 113.1
- C-H: N#Cc1ccc(-c2c[c]cc3ccccc23)cc1 + hydrogen atom ([H]), 113.0
- C-H: N#Cc1ccc(-c2cccc3c[c]ccc23)cc1 + hydrogen atom ([H]), 112.9
- C-H: N#Cc1ccc(-c2cccc3cc[c]cc23)cc1 + hydrogen atom ([H]), 112.8
- C-H: N#Cc1ccc(-c2cccc3ccc[c]c23)cc1 + hydrogen atom ([H]), 111.2